Calculated conformers (isolated molecules, atoms numbered as in the SMILES, hydrogens last, ±0.1 kcal/mol):

CC#CC[C@](N)(C#N)CC#N

conformer	shape	energy above the lowest (kcal/mol)
1	C3-C4-C5-N6 61°; C4-C5-N6-H17 -176°; C4-C5-C9-C10 -175°	0.00
2	C3-C4-C5-N6 -177°; C4-C5-N6-H17 180°; C4-C5-C9-C10 -175°	0.07
3	C3-C4-C5-N6 59°; C4-C5-N6-H17 -171°; C4-C5-C9-C10 58°	0.39
4	C3-C4-C5-N6 -178°; C4-C5-N6-H17 -175°; C4-C5-C9-C10 -57°	0.69
5	C3-C4-C5-N6 -62°; C4-C5-N6-H17 177°; C4-C5-C9-C10 -174°	0.80

CC(=O)/C=C/C[SiH3]

conformer	shape	energy above the lowest (kcal/mol)
1	C1-C2-C4-C5 0°; C4-C5-C6-Si7 -104°	0.00
2	C1-C2-C4-C5 178°; C4-C5-C6-Si7 101°	0.34
3	C1-C2-C4-C5 0°; C4-C5-C6-Si7 0°	1.95
4	C1-C2-C4-C5 179°; C4-C5-C6-Si7 -4°	2.21

17
CC(=O)/C=C/C[SiH3] conformer 1, 0.00 kcal/mol
C -0.7348 -0.4675 -2.5936
C -1.5747 -0.7901 -1.3816
O -2.7457 -1.1023 -1.4963
C -0.9630 -0.7209 -0.0396
C 0.3152 -0.3945 0.1916
C 0.9308 -0.2766 1.5428
Si 1.1554 1.5290 2.0263
H 0.1351 -1.1214 -2.6464
H -0.3741 0.5596 -2.5444
H -1.3439 -0.5970 -3.4820
H -1.6340 -0.9611 0.7768
H 0.9573 -0.1587 -0.6505
H 1.9146 -0.7506 1.5585
H 0.3121 -0.7662 2.2963
H -0.1635 2.1758 2.1501
H 1.8764 1.6221 3.3105
H 1.9368 2.2203 0.9814

17
CC(=O)/C=C/C[SiH3] conformer 2, 0.34 kcal/mol
C -2.7524 -1.0115 -1.2088
C -1.2539 -1.1349 -1.1160
O -0.6708 -2.1402 -1.4715
C -0.5371 0.0414 -0.5618
C 0.7906 0.0271 -0.3972
C 1.5940 1.1272 0.1993
Si 2.0235 0.7358 1.9907
H -3.1686 -0.8284 -0.2176
H -3.0159 -0.1558 -1.8316
H -3.1753 -1.9191 -1.6268
H -1.1234 0.9122 -0.2909
H 1.3118 -0.8810 -0.6835
H 1.0498 2.0726 0.1738
H 2.5292 1.2615 -0.3478
H 2.9268 1.7710 2.5308
H 2.6870 -0.5795 2.0681
H 0.7846 0.7017 2.7907

17
CC(=O)/C=C/C[SiH3] conformer 3, 1.95 kcal/mol
C 2.0409 0.3559 -2.0005
C 0.5430 0.5265 -1.9471
O -0.0808 0.9031 -2.9214
C -0.1772 0.2306 -0.6888
C 0.4143 -0.1882 0.4358
C -0.2768 -0.4972 1.7296
Si -2.1395 -0.2721 1.7833
H 2.3187 -0.6738 -1.7773
H 2.5267 0.9973 -1.2658
H 2.3839 0.6184 -2.9957
H -1.2485 0.3843 -0.7507
H 1.4910 -0.3227 0.4309
H -0.0492 -1.5291 2.0155
H 0.1655 0.1145 2.5223
H -2.6075 -0.6184 3.1389
H -2.7996 -1.1556 0.8032
H -2.5050 1.1264 1.4877

17
CC(=O)/C=C/C[SiH3] conformer 4, 2.21 kcal/mol
C -2.4677 -1.6760 -0.3475
C -1.6062 -0.6687 -1.0617
O -1.8656 -0.2822 -2.1834
C -0.4185 -0.1770 -0.3111
C 0.4203 0.7101 -0.8548
C 1.6475 1.2765 -0.2106
Si 1.9893 0.7800 1.5648
H -2.8195 -1.2597 0.5970
H -1.8763 -2.5606 -0.1080
H -3.3118 -1.9524 -0.9705
H -0.2653 -0.5700 0.6876
H 0.1856 1.0434 -1.8609
H 1.6009 2.3690 -0.2580
H 2.5193 1.0119 -0.8180
H 2.1634 -0.6816 1.6812
H 3.2282 1.4462 2.0101
H 0.8766 1.1911 2.4437

CCO[C@H]1C[C@H](C)N([C@H](C)N)[C@H]1O

conformer	shape	energy above the lowest (kcal/mol)
1	C1-C2-O3-C4 73°; C2-O3-C4-C5 67°; C6-N8-C9-C10 179°; N8-C9-N11-H30 -66°; N8-C12-O13-H33 149°; hydrogen bond N11-H···O13 2.29 Å; hydrogen bond O13-H···O3 2.04 Å	0.00
2	C1-C2-O3-C4 -179°; C2-O3-C4-C5 170°; C6-N8-C9-C10 -62°; N8-C9-N11-H30 -65°; N8-C12-O13-H33 137°; hydrogen bond O13-H···O3 2.08 Å	0.17
3	C1-C2-O3-C4 -179°; C2-O3-C4-C5 168°; C6-N8-C9-C10 38°; N8-C9-N11-H30 74°; N8-C12-O13-H33 126°; hydrogen bond O13-H···O3 2.02 Å	0.82
4	C1-C2-O3-C4 -179°; C2-O3-C4-C5 72°; C6-N8-C9-C10 39°; N8-C9-N11-H30 -175°; N8-C12-O13-H33 149°; hydrogen bond O13-H···O3 2.05 Å	1.10
5	C1-C2-O3-C4 99°; C2-O3-C4-C5 174°; C6-N8-C9-C10 -167°; N8-C9-N11-H30 -71°; N8-C12-O13-H33 -39°; hydrogen bond O13-H···N11 1.97 Å	1.67